Calculated conformers (isolated molecules, atoms numbered as in the SMILES, hydrogens last, ±0.4 kJ/mol)

CC(=O)NC[C@@H](CC=O)Oc1ccccc1:

| conformer | shape | relative energy (kJ/mol) |
| --- | --- | --- |
| 1 | C1-C2-N4-C5 176°; C2-N4-C5-C6 92°; N4-C5-C6-C7 -60°; C5-C6-C7-C8 -66°; C6-C7-C8-O9 -21° | 0.0 |
| 2 | C1-C2-N4-C5 180°; C2-N4-C5-C6 92°; N4-C5-C6-C7 -60°; C5-C6-C7-C8 -66°; C6-C7-C8-O9 -21° | 0.1 |
| 3 | C1-C2-N4-C5 -179°; C2-N4-C5-C6 77°; N4-C5-C6-C7 61°; C5-C6-C7-C8 55°; C6-C7-C8-O9 -90° | 0.9 |
| 4 | C1-C2-N4-C5 177°; C2-N4-C5-C6 78°; N4-C5-C6-C7 69°; C5-C6-C7-C8 -172°; C6-C7-C8-O9 137° | 6.0 |
| 5 | C1-C2-N4-C5 175°; C2-N4-C5-C6 -80°; N4-C5-C6-C7 -168°; C5-C6-C7-C8 -68°; C6-C7-C8-O9 -1° | 9.3 |

C#Cc1cccc(/C=C/COC)c1:

| conformer | shape | relative energy (kJ/mol) |
| --- | --- | --- |
| 1 | C6-C7-C8-C9 -13°; C8-C9-C10-O11 123°; C9-C10-O11-C12 -70° | 0.0 |
| 2 | C6-C7-C8-C9 3°; C8-C9-C10-O11 121°; C9-C10-O11-C12 -70° | 0.0 |
| 3 | C6-C7-C8-C9 171°; C8-C9-C10-O11 123°; C9-C10-O11-C12 -69° | 0.1 |
| 4 | C6-C7-C8-C9 167°; C8-C9-C10-O11 -1°; C9-C10-O11-C12 179° | 0.3 |
| 5 | C6-C7-C8-C9 -11°; C8-C9-C10-O11 0°; C9-C10-O11-C12 180° | 0.5 |